## Calculated proton affinities (isolated molecules, 298.15 K, machine-learned potential, ±2 kJ/mol)

### NCCC=CC(N)=O

ion formed: atom | proton affinity (kJ/mol)
NC(=O)C=CCC[NH3+]: N | 986.9
NCCC=CC(N)=[OH+]: O | 934.2

### COc1cc(P(C)C)on1

COc1cc([PH+](C)C)on1: P | 913.9
COc1cc(P(C)C)o[nH+]1: N | 897.6
C[OH+]c1cc(P(C)C)on1: O | 738.6

### C=CC(C#N)CC(C=C)C(=C)C

C=CC(C#[NH+])CC(C=C)C(=C)C: N | 810.5